**Bond lengths and angles of CCCC(=O)N(C)CS(C)(=O)=O, computed (isolated molecules, atoms numbered as in the SMILES, hydrogens last)**

bond	length (Å)
C1-C2	1.522
C2-C3	1.521
C3-C4	1.516
C4=O5	1.222
C4-N6	1.371
N6-C7	1.457
N6-C8	1.433
C8-S9	1.797
S9-C10	1.764
S9=O11	1.434
S9=O12	1.437

angle	value (degrees)
C1-C2-C3	112.5
C2-C3-C4	112.3
C3-C4-O5	122.2
C3-C4-N6	116.7
O5-C4-N6	121.0
C4-N6-C7	123.7
C4-N6-C8	117.6
C7-N6-C8	118.4
N6-C8-S9	113.6
C8-S9-C10	104.7
C8-S9-O11	106.5
C8-S9-O12	107.6
C10-S9-O11	108.7
C10-S9-O12	108.1